Calculated reaction energies (gas phase, 298.15 K, from a machine-learned potential, ±2 kJ/mol)

reaction,reaction enthalpy (kJ/mol)
CCCSSC + [H][H] (hydrogen) = CCCS + CS (methanethiol),-18.1
CCCSSC + C (methane) = CC (ethane) + CCSSC,11.6
CCCSSC + ClCl (chlorine) = CSSCC(C)Cl + Cl (hydrogen chloride),-132.6
CCCSSC + ClCl (chlorine) = CCC(Cl)SSC + Cl (hydrogen chloride),-124.0
NCc1ncccc1C(F)(F)F + ClCl (chlorine) = NC(Cl)c1ncccc1C(F)(F)F + Cl (hydrogen chloride),-139.5
NCc1ncccc1C(F)(F)F + C (methane) = Cc1cccnc1CN + FC(F)F (fluoroform),13.9
NCc1ncccc1C(F)(F)F + C (methane) = CN (methylamine) + Cc1ncccc1C(F)(F)F,16.1
NCc1ncccc1C(F)(F)F + ClCl (chlorine) = NCc1nc(Cl)ccc1C(F)(F)F + Cl (hydrogen chloride),-127.1
NCc1ncccc1C(F)(F)F + ClCl (chlorine) = NCc1nccc(Cl)c1C(F)(F)F + Cl (hydrogen chloride),-95.4
NCc1ncccc1C(F)(F)F + O[N+](=O)[O-] (nitric acid) = NCc1ncc([N+](=O)[O-])cc1C(F)(F)F + O (water),-111.6
NCc1ncccc1C(F)(F)F + O[N+](=O)[O-] (nitric acid) = NCc1nc([N+](=O)[O-])ccc1C(F)(F)F + O (water),-113.8
CC(O)(O)[N+](=O)[O-] + C (methane) = CC (ethane) + O=[N+]([O-])C(O)O,42.4
CC(O)(O)[N+](=O)[O-] + ClCl (chlorine) = O=[N+]([O-])C(O)(O)CCl + Cl (hydrogen chloride),-103.5
CC(O)(O)[N+](=O)[O-] = C=C(O)[N+](=O)[O-] + O (water),82.1
CC(O)(O)[N+](=O)[O-] + 3 [H][H] (hydrogen) = CC(N)(O)O + 2 O (water),-456.3